Conformers, calculated (isolated molecules, atoms numbered as in the SMILES, hydrogens last, ±0.004 eV)

**FC(F)(F)OC1=NOCC1**

conformer,shape,relative energy (eV)
1,F1-C2-O5-C6 180°; C2-O5-C6-N7 0°,0.000
2,F1-C2-O5-C6 69°; C2-O5-C6-N7 150°,0.033

**[SiH3]C1=NOCC1**

conformer,shape,relative energy (eV)
1,differs in other angles,0.000
2,differs in other angles,0.044

**c1coc(C2=NOCC2)c1**

conformer,shape,relative energy (eV)
1,O3-C4-C5-N6 -178°,0.000
2,O3-C4-C5-N6 -2°,0.031

**C1CC(N2CCCO2)C1**

conformer,shape,relative energy (eV)
1,C2-C3-N4-C5 174°,0.000
2,C2-C3-N4-C5 178°,0.078
3,C2-C3-N4-C5 172°,0.102
4,C2-C3-N4-C5 -68°,0.161
5,C2-C3-N4-C5 40°,0.162

**C1CON(C2CC2)C1**

conformer,shape,relative energy (eV)
1,O3-N4-C5-C6 -88°,0.000
2,O3-N4-C5-C6 -35°,0.124
3,O3-N4-C5-C6 -68°,0.155
4,O3-N4-C5-C6 45°,0.177
5,O3-N4-C5-C6 -97°,0.281

**C1CON([C@@H]2CO2)C1**

conformer,shape,relative energy (eV)
1,O3-N4-C5-C6 24°,0.000
2,O3-N4-C5-C6 -102°,0.052
3,O3-N4-C5-C6 -100°,0.082
4,O3-N4-C5-C6 8°,0.116
5,O3-N4-C5-C6 6°,0.136